**Conformers (computed, gas phase, atoms numbered as in the SMILES, hydrogens last, machine-learned potential, ±0.1 kcal/mol)**

O=[N+]([O-])c1ccc(/C=C\c2cccc(Oc3ccc[nH]3)c2)cc1:

conformer	shape	ΔE (kcal/mol)
1	O1-N2-C4-C5 -16°; C6-C7-C8-C9 49°; C8-C9-C10-C11 -143°; C13-C14-O15-C16 179°; C14-O15-C16-C17 81°	0.00
2	O1-N2-C4-C5 2°; C6-C7-C8-C9 -128°; C8-C9-C10-C11 -153°; C13-C14-O15-C16 168°; C14-O15-C16-C17 81°	0.24
3	O1-N2-C4-C5 -7°; C6-C7-C8-C9 -53°; C8-C9-C10-C11 159°; C13-C14-O15-C16 -160°; C14-O15-C16-C17 92°	0.93
4	O1-N2-C4-C5 -8°; C6-C7-C8-C9 126°; C8-C9-C10-C11 162°; C13-C14-O15-C16 -163°; C14-O15-C16-C17 94°	0.95

O=[N+]([O-])c1ccc(CCO)cn1:

conformer	shape	ΔE (kcal/mol)
1	O1-N2-C4-C5 -179°; C6-C7-C8-C9 76°; C7-C8-C9-O10 -66°; C8-C9-O10-H19 174°	0.00
2	O1-N2-C4-C5 -179°; C6-C7-C8-C9 86°; C7-C8-C9-O10 64°; C8-C9-O10-H19 -71°	0.40

O=[N+]([O-])c1ccc(CO[C@H]2CN(C(F)(F)F)c3cnnnc32)nc1:

conformer	shape	ΔE (kcal/mol)
1	O1-N2-C4-C5 179°; C6-C7-C8-O9 -14°; C7-C8-O9-C10 174°; C8-O9-C10-C11 171°; C11-N12-C13-F14 49°	0.00
2	O1-N2-C4-C5 -179°; C6-C7-C8-O9 -48°; C7-C8-O9-C10 -84°; C8-O9-C10-C11 -67°; C11-N12-C13-F14 51°	0.66
3	O1-N2-C4-C5 3°; C6-C7-C8-O9 77°; C7-C8-O9-C10 63°; C8-O9-C10-C11 143°; C11-N12-C13-F14 171°	0.78
4	O1-N2-C4-C5 179°; C6-C7-C8-O9 -164°; C7-C8-O9-C10 87°; C8-O9-C10-C11 -172°; C11-N12-C13-F14 -71°	1.10
5	O1-N2-C4-C5 1°; C6-C7-C8-O9 -167°; C7-C8-O9-C10 -80°; C8-O9-C10-C11 163°; C11-N12-C13-F14 -169°	1.53

O=[N+]([O-])c1ccc(F)c(O)c1:

conformer	shape	ΔE (kcal/mol)
1	O1-N2-C4-C5 0°; C7-C9-O10-H14 -1°	0.00
2	O1-N2-C4-C5 179°; C7-C9-O10-H14 -179°	2.28

O=[N+]([O-])c1ccc(NO)nc1/N=C\[C@H]1CCS[C@H](O)C1:

conformer	shape	ΔE (kcal/mol)
1	O1-N2-C4-C5 -151°; C6-C7-N8-O9 -27°; C7-N8-O9-H24 123°; N10-C11-N12-C13 88°; N12-C13-C14-C15 130°; C13 on C14 equatorial; O19 on C18 axial	0.00
2	O1-N2-C4-C5 -25°; C6-C7-N8-O9 27°; C7-N8-O9-H24 -123°; N10-C11-N12-C13 -82°; N12-C13-C14-C15 118°; C13 on C14 equatorial; O19 on C18 axial	0.13
3	O1-N2-C4-C5 -154°; C6-C7-N8-O9 -168°; C7-N8-O9-H24 -5°; N10-C11-N12-C13 91°; N12-C13-C14-C15 137°; C13 on C14 equatorial; O19 on C18 axial; hydrogen bond O9-H···N10 1.92 Å	1.15
4	O1-N2-C4-C5 159°; C6-C7-N8-O9 168°; C7-N8-O9-H24 5°; N10-C11-N12-C13 -77°; N12-C13-C14-C15 -27°; C13 on C14 equatorial; O19 on C18 axial; hydrogen bond O9-H···N10 1.91 Å	3.03
5	O1-N2-C4-C5 20°; C6-C7-N8-O9 168°; C7-N8-O9-H24 13°; N10-C11-N12-C13 92°; N12-C13-C14-C15 -6°; C13 on C14 equatorial; O19 on C18 axial; hydrogen bond O9-H···N10 1.91 Å	3.31

O=[N+]([O-])c1ccc(NO)nc1/N=C\[C@H]1CCS[C@@H](O)C1:

conformer	shape	ΔE (kcal/mol)
1	O1-N2-C4-C5 -28°; C6-C7-N8-O9 27°; C7-N8-O9-H24 -124°; N10-C11-N12-C13 -87°; N12-C13-C14-C15 102°; C13 on C14 equatorial; O19 on C18 equatorial	0.00
2	O1-N2-C4-C5 150°; C6-C7-N8-O9 26°; C7-N8-O9-H24 -123°; N10-C11-N12-C13 -84°; N12-C13-C14-C15 105°; C13 on C14 equatorial; O19 on C18 equatorial	0.00
3	O1-N2-C4-C5 153°; C6-C7-N8-O9 168°; C7-N8-O9-H24 3°; N10-C11-N12-C13 -92°; N12-C13-C14-C15 93°; C13 on C14 axial; O19 on C18 axial; hydrogen bond O9-H···N10 1.91 Å	0.25
4	O1-N2-C4-C5 156°; C6-C7-N8-O9 -27°; C7-N8-O9-H24 124°; N10-C11-N12-C13 -73°; N12-C13-C14-C15 -32°; C13 on C14 equatorial; O19 on C18 equatorial	1.81